Calculated bond strengths (isolated molecules, 298.15 K, some bonds left out, from a machine-learned potential, ±0.6 kcal/mol)

COc1ccc(CCCF)cc1:

{"bond": "C-O", "radicals_formed": "[CH3] + [O]c1ccc(CCCF)cc1", "bond_dissociation_enthalpy_kcal_per_mol": 64.0}
{"bond": "C-C", "radicals_formed": "[CH2]c1ccc(OC)cc1 + [CH2]CF", "bond_dissociation_enthalpy_kcal_per_mol": 78.5}
{"bond": "C-H", "radicals_formed": "COc1ccc([CH]CCF)cc1 + [H]", "bond_dissociation_enthalpy_kcal_per_mol": 88.7}
{"bond": "C-C", "radicals_formed": "[CH2]Cc1ccc(OC)cc1 + [CH2]F", "bond_dissociation_enthalpy_kcal_per_mol": 93.1}
{"bond": "C-H", "radicals_formed": "[CH2]Oc1ccc(CCCF)cc1 + [H]", "bond_dissociation_enthalpy_kcal_per_mol": 97.5}
{"bond": "C-H", "radicals_formed": "COc1ccc(CC[CH]F)cc1 + [H]", "bond_dissociation_enthalpy_kcal_per_mol": 99.9}
{"bond": "C-H", "radicals_formed": "COc1ccc(C[CH]CF)cc1 + [H]", "bond_dissociation_enthalpy_kcal_per_mol": 100.4}
{"bond": "C-O", "radicals_formed": "C[O] + FCCCc1cc[c]cc1", "bond_dissociation_enthalpy_kcal_per_mol": 101.7}
{"bond": "C-C", "radicals_formed": "COc1cc[c]cc1 + [CH2]CCF", "bond_dissociation_enthalpy_kcal_per_mol": 104.2}
{"bond": "C-H", "radicals_formed": "COc1c[c]c(CCCF)cc1 + [H]", "bond_dissociation_enthalpy_kcal_per_mol": 112.3}
{"bond": "C-H", "radicals_formed": "COc1[c]cc(CCCF)cc1 + [H]", "bond_dissociation_enthalpy_kcal_per_mol": 112.5}
{"bond": "C-F", "radicals_formed": "[CH2]CCc1ccc(OC)cc1 + [F]", "bond_dissociation_enthalpy_kcal_per_mol": 113.9}

C#CCC(N)CO:

{"bond": "C-C", "radicals_formed": "C#C[CH2] + N[CH]CO", "bond_dissociation_enthalpy_kcal_per_mol": 74.2}
{"bond": "C-C", "radicals_formed": "C#CC[CH]N + [CH2]O", "bond_dissociation_enthalpy_kcal_per_mol": 82.7}
{"bond": "C-H", "radicals_formed": "C#C[CH]C(N)CO + [H]", "bond_dissociation_enthalpy_kcal_per_mol": 89.6}
{"bond": "C-N", "radicals_formed": "C#CC[CH]CO + [NH2]", "bond_dissociation_enthalpy_kcal_per_mol": 90.3}
{"bond": "C-H", "radicals_formed": "C#CC[C](N)CO + [H]", "bond_dissociation_enthalpy_kcal_per_mol": 93.1}
{"bond": "C-H", "radicals_formed": "C#CCC(N)[CH]O + [H]", "bond_dissociation_enthalpy_kcal_per_mol": 94.0}
{"bond": "C-O", "radicals_formed": "C#CCC([CH2])N + [OH]", "bond_dissociation_enthalpy_kcal_per_mol": 96.8}
{"bond": "N-H", "radicals_formed": "C#CCC([NH])CO + [H]", "bond_dissociation_enthalpy_kcal_per_mol": 102.8}
{"bond": "O-H", "radicals_formed": "C#CCC(N)C[O] + [H]", "bond_dissociation_enthalpy_kcal_per_mol": 106.6}
{"bond": "C-C", "radicals_formed": "[C]#C + [CH2]C(N)CO", "bond_dissociation_enthalpy_kcal_per_mol": 126.0}
{"bond": "C-H", "radicals_formed": "[C]#CCC(N)CO + [H]", "bond_dissociation_enthalpy_kcal_per_mol": 133.2}

C=C(C)C=C=CCC(=C)C:

{"bond": "C-C", "radicals_formed": "[CH]=C=CC(=C)C + [CH2]C(=C)C", "bond_dissociation_enthalpy_kcal_per_mol": 60.7}
{"bond": "C-H", "radicals_formed": "C=C(C)[CH]C=C=CC(=C)C + [H]", "bond_dissociation_enthalpy_kcal_per_mol": 80.1}
{"bond": "C-H", "radicals_formed": "C=C(C)C=C=[C]CC(=C)C + [H]", "bond_dissociation_enthalpy_kcal_per_mol": 82.0}
{"bond": "C-C", "radicals_formed": "[CH2]C=C=CC(=C)C + C=[C]C", "bond_dissociation_enthalpy_kcal_per_mol": 86.3}
{"bond": "C-H", "radicals_formed": "C=C(C)[C]=C=CCC(=C)C + [H]", "bond_dissociation_enthalpy_kcal_per_mol": 87.2}
{"bond": "C-H", "radicals_formed": "[CH2]C(=C)CC=C=CC(=C)C + [H]", "bond_dissociation_enthalpy_kcal_per_mol": 89.2}
{"bond": "C-H", "radicals_formed": "[CH2]C(=C)C=C=CCC(=C)C + [H]", "bond_dissociation_enthalpy_kcal_per_mol": 90.4}
{"bond": "C-C", "radicals_formed": "C=[C]C + [CH]=C=CCC(=C)C", "bond_dissociation_enthalpy_kcal_per_mol": 92.5}
{"bond": "C-C", "radicals_formed": "C=[C]CC=C=CC(=C)C + [CH3]", "bond_dissociation_enthalpy_kcal_per_mol": 100.1}
{"bond": "C-C", "radicals_formed": "C=[C]C=C=CCC(=C)C + [CH3]", "bond_dissociation_enthalpy_kcal_per_mol": 102.0}
{"bond": "C-H", "radicals_formed": "[CH]=C(C)CC=C=CC(=C)C + [H]", "bond_dissociation_enthalpy_kcal_per_mol": 112.1}
{"bond": "C-H", "radicals_formed": "[CH]=C(C)C=C=CCC(=C)C + [H]", "bond_dissociation_enthalpy_kcal_per_mol": 112.7}

C=CCC(=O)OC(=O)Cc1ccncc1:

{"bond": "C-C", "radicals_formed": "[CH2]C=C + O=[C]OC(=O)Cc1ccncc1", "bond_dissociation_enthalpy_kcal_per_mol": 77.4}
{"bond": "C-C", "radicals_formed": "C=CCC(=O)O[C]=O + [CH2]c1ccncc1", "bond_dissociation_enthalpy_kcal_per_mol": 79.2}
{"bond": "C-H", "radicals_formed": "C=C[CH]C(=O)OC(=O)Cc1ccncc1 + [H]", "bond_dissociation_enthalpy_kcal_per_mol": 82.2}
{"bond": "C-H", "radicals_formed": "C=CCC(=O)OC(=O)[CH]c1ccncc1 + [H]", "bond_dissociation_enthalpy_kcal_per_mol": 87.5}
{"bond": "C-O", "radicals_formed": "C=CCC([O])=O + O=[C]Cc1ccncc1", "bond_dissociation_enthalpy_kcal_per_mol": 91.8}
{"bond": "C-O", "radicals_formed": "C=CC[C]=O + [O]C(=O)Cc1ccncc1", "bond_dissociation_enthalpy_kcal_per_mol": 91.9}
{"bond": "C-C", "radicals_formed": "[CH]=C + [CH2]C(=O)OC(=O)Cc1ccncc1", "bond_dissociation_enthalpy_kcal_per_mol": 97.3}
{"bond": "C-C", "radicals_formed": "[CH2]C(=O)OC(=O)CC=C + [c]1ccncc1", "bond_dissociation_enthalpy_kcal_per_mol": 99.2}
{"bond": "C-H", "radicals_formed": "C=CCC(=O)OC(=O)Cc1c[c]ncc1 + [H]", "bond_dissociation_enthalpy_kcal_per_mol": 107.5}
{"bond": "C-H", "radicals_formed": "C=[C]CC(=O)OC(=O)Cc1ccncc1 + [H]", "bond_dissociation_enthalpy_kcal_per_mol": 109.8}
{"bond": "C-H", "radicals_formed": "[CH]=CCC(=O)OC(=O)Cc1ccncc1 + [H]", "bond_dissociation_enthalpy_kcal_per_mol": 111.4}
{"bond": "C-H", "radicals_formed": "C=CCC(=O)OC(=O)Cc1[c]cncc1 + [H]", "bond_dissociation_enthalpy_kcal_per_mol": 113.4}

CN(C)C#CC12CCCC1COCC2:

{"bond": "C-H", "radicals_formed": "[CH2]N(C)C#CC12CCCC1COCC2 + [H]", "bond_dissociation_enthalpy_kcal_per_mol": 91.7}
{"bond": "C-H", "radicals_formed": "CN(C)C#CC12C[CH]CC1COCC2 + [H]", "bond_dissociation_enthalpy_kcal_per_mol": 94.5}
{"bond": "C-H", "radicals_formed": "CN(C)C#CC12CCCC1[CH]OCC2 + [H]", "bond_dissociation_enthalpy_kcal_per_mol": 95.1}
{"bond": "C-H", "radicals_formed": "CN(C)C#CC12CC[CH]C1COCC2 + [H]", "bond_dissociation_enthalpy_kcal_per_mol": 95.5}
{"bond": "C-H", "radicals_formed": "CN(C)C#CC12C[CH]OCC1CCC2 + [H]", "bond_dissociation_enthalpy_kcal_per_mol": 95.7}
{"bond": "C-H", "radicals_formed": "CN(C)C#CC12CCC[C]1COCC2 + [H]", "bond_dissociation_enthalpy_kcal_per_mol": 96.3}
{"bond": "C-H", "radicals_formed": "CN(C)C#CC12[CH]CCC1COCC2 + [H]", "bond_dissociation_enthalpy_kcal_per_mol": 96.6}
{"bond": "C-C", "radicals_formed": "[C]#CN(C)C + C1C[C]2CCOCC2C1", "bond_dissociation_enthalpy_kcal_per_mol": 98.9}
{"bond": "C-H", "radicals_formed": "CN(C)C#CC12[CH]COCC1CCC2 + [H]", "bond_dissociation_enthalpy_kcal_per_mol": 98.9}
{"bond": "C-N", "radicals_formed": "C[N]C + [C]#CC12CCCC1COCC2", "bond_dissociation_enthalpy_kcal_per_mol": 110.0}

CC(C)(C)OC1COCSC2CNOC12:

{"bond": "N-H", "radicals_formed": "CC(C)(C)OC1COCSC2C[N]OC12 + [H]", "bond_dissociation_enthalpy_kcal_per_mol": 80.4}
{"bond": "C-O", "radicals_formed": "CC(C)(C)[O] + [CH]1COCSC2CNOC12", "bond_dissociation_enthalpy_kcal_per_mol": 84.9}
{"bond": "C-O", "radicals_formed": "C[C](C)C + [O]C1COCSC2CNOC12", "bond_dissociation_enthalpy_kcal_per_mol": 85.7}
{"bond": "C-C", "radicals_formed": "[CH3] + C[C](C)OC1COCSC2CNOC12", "bond_dissociation_enthalpy_kcal_per_mol": 87.8}
{"bond": "C-H", "radicals_formed": "CC(C)(C)OC1COCSC2CNO[C]12 + [H]", "bond_dissociation_enthalpy_kcal_per_mol": 92.8}
{"bond": "C-H", "radicals_formed": "CC(C)(C)OC1CO[CH]SC2CNOC12 + [H]", "bond_dissociation_enthalpy_kcal_per_mol": 93.2}
{"bond": "C-H", "radicals_formed": "CC(C)(C)OC1COCS[C]2CNOC21 + [H]", "bond_dissociation_enthalpy_kcal_per_mol": 93.3}
{"bond": "C-H", "radicals_formed": "CC(C)(C)O[C]1COCSC2CNOC12 + [H]", "bond_dissociation_enthalpy_kcal_per_mol": 95.1}
{"bond": "C-H", "radicals_formed": "CC(C)(C)OC1COCSC2[CH]NOC12 + [H]", "bond_dissociation_enthalpy_kcal_per_mol": 95.9}
{"bond": "C-H", "radicals_formed": "CC(C)(C)OC1[CH]OCSC2CNOC12 + [H]", "bond_dissociation_enthalpy_kcal_per_mol": 97.4}
{"bond": "C-H", "radicals_formed": "[CH2]C(C)(C)OC1COCSC2CNOC12 + [H]", "bond_dissociation_enthalpy_kcal_per_mol": 103.7}

CC(=O)CNC[N+](=O)[O-]:

{"bond": "C-N", "radicals_formed": "[CH2]NCC(C)=O + O=[N+][O-]", "bond_dissociation_enthalpy_kcal_per_mol": 57.6}
{"bond": "C-C", "radicals_formed": "C[C]=O + [CH2]NC[N+](=O)[O-]", "bond_dissociation_enthalpy_kcal_per_mol": 78.4}
{"bond": "C-N", "radicals_formed": "[CH2]C(C)=O + [NH]C[N+](=O)[O-]", "bond_dissociation_enthalpy_kcal_per_mol": 80.4}
{"bond": "C-H", "radicals_formed": "CC(=O)[CH]NC[N+](=O)[O-] + [H]", "bond_dissociation_enthalpy_kcal_per_mol": 80.7}
{"bond": "C-H", "radicals_formed": "CC(=O)CN[CH][N+](=O)[O-] + [H]", "bond_dissociation_enthalpy_kcal_per_mol": 86.7}
{"bond": "C-C", "radicals_formed": "[CH3] + O=[C]CNC[N+](=O)[O-]", "bond_dissociation_enthalpy_kcal_per_mol": 86.9}
{"bond": "C-N", "radicals_formed": "CC(=O)C[NH] + [CH2][N+](=O)[O-]", "bond_dissociation_enthalpy_kcal_per_mol": 87.4}
{"bond": "C-H", "radicals_formed": "[CH2]C(=O)CNC[N+](=O)[O-] + [H]", "bond_dissociation_enthalpy_kcal_per_mol": 96.4}
{"bond": "N-H", "radicals_formed": "CC(=O)C[N]C[N+](=O)[O-] + [H]", "bond_dissociation_enthalpy_kcal_per_mol": 103.2}

COCOc1cccc(NC(C)=O)c1:

{"bond": "C-O", "radicals_formed": "[CH2]OC + CC(=O)Nc1cccc([O])c1", "bond_dissociation_enthalpy_kcal_per_mol": 69.3}
{"bond": "C-N", "radicals_formed": "COCOc1cccc([NH])c1 + C[C]=O", "bond_dissociation_enthalpy_kcal_per_mol": 82.6}
{"bond": "C-O", "radicals_formed": "[CH3] + CC(=O)Nc1cccc(OC[O])c1", "bond_dissociation_enthalpy_kcal_per_mol": 83.6}
{"bond": "C-C", "radicals_formed": "COCOc1cccc(N[C]=O)c1 + [CH3]", "bond_dissociation_enthalpy_kcal_per_mol": 87.6}
{"bond": "C-O", "radicals_formed": "C[O] + [CH2]Oc1cccc(NC(C)=O)c1", "bond_dissociation_enthalpy_kcal_per_mol": 88.9}
{"bond": "N-H", "radicals_formed": "COCOc1cccc([N]C(C)=O)c1 + [H]", "bond_dissociation_enthalpy_kcal_per_mol": 95.5}
{"bond": "C-H", "radicals_formed": "[CH2]OCOc1cccc(NC(C)=O)c1 + [H]", "bond_dissociation_enthalpy_kcal_per_mol": 97.7}
{"bond": "C-H", "radicals_formed": "CO[CH]Oc1cccc(NC(C)=O)c1 + [H]", "bond_dissociation_enthalpy_kcal_per_mol": 97.7}
{"bond": "C-H", "radicals_formed": "[CH2]C(=O)Nc1cccc(OCOC)c1 + [H]", "bond_dissociation_enthalpy_kcal_per_mol": 97.8}
{"bond": "C-O", "radicals_formed": "COC[O] + CC(=O)Nc1c[c]ccc1", "bond_dissociation_enthalpy_kcal_per_mol": 100.5}
{"bond": "C-N", "radicals_formed": "COCOc1c[c]ccc1 + CC([NH])=O", "bond_dissociation_enthalpy_kcal_per_mol": 109.5}
{"bond": "C-H", "radicals_formed": "COCOc1c[c]cc(NC(C)=O)c1 + [H]", "bond_dissociation_enthalpy_kcal_per_mol": 112.6}
{"bond": "C-H", "radicals_formed": "COCOc1[c]c(NC(C)=O)ccc1 + [H]", "bond_dissociation_enthalpy_kcal_per_mol": 113.7}
{"bond": "C-H", "radicals_formed": "COCOc1cc[c]c(NC(C)=O)c1 + [H]", "bond_dissociation_enthalpy_kcal_per_mol": 114.0}
{"bond": "C-H", "radicals_formed": "COCOc1[c]ccc(NC(C)=O)c1 + [H]", "bond_dissociation_enthalpy_kcal_per_mol": 114.1}